## Electron affinities of radicals (calculated, isolated molecules, 298.15 K, ±0.5 kcal/mol)

radical	anion	electron affinity (kcal/mol)
CN([CH]C(N)=O)C=O	CN(C=O)[CH-]C(N)=O	42.0
CN(C=O)CC([NH])=O	CN(C=O)CC([NH-])=O	77.3